Reaction enthalpies from bond strengths (computed, gas phase, 298.15 K, bond dissociation enthalpies in kcal/mol, machine-learned potential, ±0.6 kcal/mol)

COP(=O)(OC)OCCCCOC(C)=O + Br (hydrogen bromide) -> COP(=O)(OC)OCCCCBr + CC(=O)O (acetic acid); broken C-O in COP(=O)(OC)OCCCCOC(C)=O 91.8, Br-H in Br (hydrogen bromide) 87.2; formed C-Br in COP(=O)(OC)OCCCCBr 71.7, O-H in CC(=O)O (acetic acid) 109.3; ΔH 179.0 - 181.0 = -2.0 kcal/mol